Calculated positions (Å), displacements from the relaxed shape (Å), forces (eV/Å, ±0.009) and work on the way back, half of force times distance (eV), distorted molecules. Atoms in the order of the SMILES, hydrogens last

# CC(=O)NCO/C=C\[Si](C)(C)C

atom x y z dx dy dz Fx Fy Fz work
C1 1.37 -3.84 -1.33 0.01 -0.01 -0.01 0.33 1.67 1.09 0.01
C2 1.74 -2.39 -1.66 -0.01 0.02 0.00 0.15 -1.43 1.04 0.02
O3 1.74 -2.00 -2.79 0.01 -0.01 0.00 -0.05 0.66 -1.24 0.00
N4 2.12 -1.61 -0.60 -0.02 0.03 -0.01 -0.04 -2.09 1.17 0.04
C5 2.44 -0.27 -0.75 0.03 -0.03 -0.02 -1.09 1.82 0.88 0.05
O6 1.31 0.56 -0.36 0.00 -0.01 0.00 0.52 0.15 -0.36 0.00
C7 0.28 0.60 -1.27 0.00 0.04 -0.01 2.44 -1.00 0.48 0.02
C8 -0.90 0.94 -0.88 0.04 -0.02 0.02 -3.97 1.13 0.13 0.09
Si9 -1.42 1.47 0.88 -0.02 0.00 0.05 0.31 0.33 -1.40 0.04
C10 -0.42 2.95 1.37 -0.01 -0.01 0.00 0.31 0.28 0.56 0.00
C11 -3.24 1.88 0.89 -0.02 -0.01 0.05 0.96 0.80 -2.56 0.08
C12 -1.09 0.08 2.02 0.00 0.03 0.01 0.35 -1.80 0.67 0.02
H13 0.33 -3.94 -1.55 0.02 0.02 0.01 -0.99 -0.29 -0.37 0.01
H14 1.94 -4.50 -1.92 0.01 0.00 0.02 0.51 -0.61 -0.66 0.00
H15 1.50 -4.06 -0.28 -0.02 0.02 -0.01 0.09 -0.10 0.06 0.00
H16 2.04 -2.00 0.35 0.00 0.02 0.02 0.07 0.50 -1.18 0.01
H17 2.72 -0.05 -1.75 0.02 0.01 0.01 0.17 -0.02 -0.75 0.00
H18 3.20 0.05 -0.06 -0.02 0.01 0.00 0.41 -0.10 0.19 0.00
H19 0.56 0.23 -2.24 0.01 0.00 0.02 0.12 -0.06 -0.79 0.01
H20 -1.68 0.96 -1.70 0.00 -0.01 0.00 0.90 -0.01 0.97 0.00
H21 0.67 2.74 1.29 0.01 0.00 -0.04 -0.59 0.11 0.15 0.01
H22 -0.64 3.81 0.73 -0.04 0.00 0.00 0.03 -0.08 0.06 0.00
H23 -0.67 3.24 2.42 -0.01 0.00 0.02 0.31 -0.10 -0.58 0.01
H24 -3.79 1.04 0.53 0.04 0.00 0.01 -0.55 -0.60 0.03 0.01
H25 -3.54 2.18 1.83 0.02 0.00 -0.01 -0.78 0.38 1.94 0.02
H26 -3.49 2.73 0.19 -0.05 0.00 0.03 0.40 -0.74 0.60 0.00
H27 -1.35 0.29 3.07 0.01 -0.04 0.03 -0.02 0.01 -0.27 0.00
H28 -0.03 -0.24 2.01 0.01 -0.02 0.01 -0.33 0.49 -0.04 0.01
H29 -1.62 -0.85 1.72 0.06 -0.03 -0.02 0.03 0.69 0.18 0.01

Sum of the work: 0.48 eV. Energy above the relaxed shape: 0.49 eV

# C=CCBCc1cccs1

atom x y z dx dy dz Fx Fy Fz work
C1 2.04 1.84 2.60 0.06 0.09 0.04 -7.77 -0.40 -5.51 0.36
C2 1.18 0.80 2.58 0.01 0.11 0.01 -0.52 -0.01 -1.68 0.01
C3 0.00 0.43 1.54 -0.04 -0.04 -0.06 5.04 -1.20 1.89 0.13
B4 0.71 -0.44 0.47 0.01 0.01 -0.05 0.46 0.66 0.51 0.01
C5 1.12 0.22 -0.87 0.07 0.14 0.04 -0.69 -11.71 -3.12 0.91
C6 -0.25 -0.35 -1.71 0.04 -0.08 -0.19 1.77 4.10 3.15 0.43
C7 -0.80 -1.55 -1.78 -0.02 -0.02 -0.01 -2.65 -0.76 -1.14 -0.04
C8 -2.23 -1.46 -2.20 -0.10 0.05 0.03 2.05 -2.56 -0.81 0.18
C9 -2.67 -0.21 -2.34 -0.03 0.04 -0.04 0.52 0.05 0.96 0.03
S10 -1.47 0.87 -1.79 0.02 -0.05 0.02 -0.02 1.18 -0.78 0.04
H11 2.78 1.81 3.17 -0.02 -0.03 -0.09 6.09 0.15 4.92 0.28
H12 1.81 2.70 1.96 -0.01 0.13 0.09 0.52 -0.22 0.12 0.01
H13 1.35 0.02 3.25 -0.02 0.13 -0.02 0.42 -1.19 1.00 0.09
H14 -0.19 1.31 1.17 0.11 -0.12 -0.02 -2.20 4.65 -1.99 0.38
H15 -0.72 -0.09 2.02 0.08 -0.08 -0.09 -2.45 -1.05 1.56 0.13
H16 0.94 -1.52 0.86 0.01 0.08 0.08 0.25 -0.77 -0.55 0.05
H17 1.90 -0.52 -1.54 0.05 -0.08 -0.11 -1.45 2.45 2.12 0.25
H18 1.26 1.14 -1.01 0.04 -0.02 -0.04 0.93 6.89 -1.09 0.03
H19 -0.27 -2.42 -1.58 -0.07 0.00 0.07 0.57 -1.47 0.10 0.02
H20 -2.71 -2.33 -2.67 -0.02 0.06 -0.17 -0.02 0.49 0.72 0.05
H21 -3.64 0.03 -2.65 -0.02 -0.03 -0.03 -0.86 0.72 -0.38 0.00

Sum of the work: 3.33 eV. Energy above the relaxed shape: 3.27 eV

# CC(C)/C=C/[C@@H]1C[C@H]1C(F)(F)F

atom x y z dx dy dz Fx Fy Fz work
C1 1.94 -1.73 1.98 -0.03 0.00 0.00 2.94 0.62 -0.52 0.04
C2 1.67 -0.25 1.67 0.04 0.02 -0.02 -2.41 -1.04 0.49 0.06
C3 2.89 0.60 1.73 0.00 0.01 0.00 0.39 0.65 0.92 0.00
C4 0.94 -0.13 0.35 -0.01 0.02 -0.01 1.85 -0.75 0.03 0.02
C5 -0.26 0.36 0.15 0.01 0.00 -0.01 -2.01 1.09 0.80 0.01
C6 -0.91 0.50 -1.16 0.00 0.02 0.00 1.55 -1.45 -0.89 0.01
C7 -1.80 1.63 -1.45 0.00 -0.03 0.00 -0.35 2.67 -0.49 0.04
C8 -2.40 0.31 -1.27 0.00 0.00 -0.01 -0.23 -0.38 0.64 0.00
C9 -2.96 -0.41 -2.41 0.01 0.00 0.02 -1.23 0.01 -1.70 0.02
F10 -2.28 -0.15 -3.56 0.00 0.02 0.00 -0.03 -0.26 0.50 0.00
F11 -2.99 -1.73 -2.23 -0.02 0.01 0.02 0.20 -0.02 0.02 0.00
F12 -4.25 -0.05 -2.70 -0.01 0.00 -0.03 0.91 -0.11 0.52 0.01
H13 2.67 -2.14 1.21 0.03 -0.02 -0.01 -0.96 0.32 0.80 0.02
H14 2.48 -1.83 2.95 0.01 -0.01 0.00 -0.29 0.12 -0.39 0.00
H15 1.09 -2.35 2.03 0.02 0.00 0.03 -1.20 -0.55 -0.16 0.01
H16 0.93 0.07 2.44 -0.01 -0.02 -0.01 0.37 0.13 -0.19 0.00
H17 3.42 0.50 2.68 0.02 0.01 0.00 -0.15 -0.14 -0.18 0.00
H18 2.66 1.65 1.61 0.00 0.01 0.04 -0.07 0.05 -0.17 0.00
H19 3.55 0.29 0.95 -0.03 0.01 0.01 0.84 -0.14 -0.79 0.02
H20 1.47 -0.51 -0.52 -0.05 -0.01 -0.02 0.02 0.11 0.15 0.00
H21 -0.86 0.74 1.02 -0.02 0.02 0.01 0.57 -0.31 -0.63 0.01
H22 -0.30 0.10 -2.01 0.04 -0.01 -0.01 -0.85 0.54 0.95 0.02
H23 -1.80 2.05 -2.46 -0.02 -0.02 -0.01 0.07 -0.31 0.45 0.00
H24 -1.97 2.40 -0.68 -0.02 0.02 -0.02 0.13 -0.72 -0.42 0.00
H25 -2.96 0.13 -0.37 -0.01 0.02 -0.02 -0.07 -0.13 0.26 0.00

Sum of the work: 0.34 eV. Energy above the relaxed shape: 0.36 eV

# C#CC/C=N/CO

atom x y z dx dy dz Fx Fy Fz work
C1 -1.53 -2.87 0.49 -0.11 0.25 -0.08 -1.91 -5.26 4.15 0.72
C2 -0.69 -2.16 0.05 0.14 0.15 0.14 -0.80 0.06 -0.29 0.07
C3 -0.21 -1.25 -0.84 -0.08 0.05 0.04 0.79 3.61 -4.45 0.03
C4 -0.22 0.20 -0.30 0.00 0.14 -0.07 -14.29 -12.05 -2.76 0.75
N5 0.70 0.77 -0.07 -0.11 0.02 -0.05 13.75 7.89 1.88 0.72
C6 0.48 1.96 0.57 -0.14 -0.09 -0.03 3.79 4.27 4.03 0.52
O7 1.14 3.09 -0.02 -0.09 0.04 0.16 3.95 -0.92 -3.85 0.50
H8 -1.77 -3.80 1.17 0.16 0.05 0.02 0.07 2.49 -1.78 -0.05
H9 0.81 -1.41 -0.98 -0.11 0.15 0.01 1.79 -0.44 -0.70 0.13
H10 -0.70 -1.28 -1.94 -0.13 -0.03 -0.07 0.80 -0.13 2.57 0.14
H11 -1.19 0.36 0.16 0.03 -0.04 0.12 -0.83 0.90 -0.22 0.04
H12 1.16 2.02 1.64 0.10 0.02 0.04 -2.78 -1.15 -2.11 0.19
H13 -0.59 2.27 0.61 -0.16 -0.05 -0.07 0.58 -0.25 0.47 0.06
H14 2.17 2.77 -0.63 0.05 0.01 -0.26 -4.93 0.98 3.08 0.52

Sum of the work: 4.35 eV. Energy above the relaxed shape: 4.47 eV